## Conformers, computed (isolated molecules, atoms numbered as in the SMILES, hydrogens last, from a machine-learned potential, ±0.4 kJ/mol)

### NC[C@H](N)C(=O)NCCF

conformer: shape | ΔE (kJ/mol)
1: H11-N1-C2-C3 80°; N1-C2-C3-N4 61°; C2-C3-N4-H16 -38°; C2-C3-C5-O6 -34°; C3-C5-N7-C8 176° | 0.0
2: H11-N1-C2-C3 -163°; N1-C2-C3-N4 61°; C2-C3-N4-H16 79°; C2-C3-C5-O6 -34°; C3-C5-N7-C8 -178° | 4.2
3: H11-N1-C2-C3 -167°; N1-C2-C3-N4 -162°; C2-C3-N4-H16 -58°; C2-C3-C5-O6 131°; C3-C5-N7-C8 175°; hydrogen bond N7-H···N1 2.02 Å | 8.2
4: H11-N1-C2-C3 80°; N1-C2-C3-N4 -162°; C2-C3-N4-H16 162°; C2-C3-C5-O6 121°; C3-C5-N7-C8 171°; hydrogen bond N7-H···N1 2.04 Å | 8.9
5: H11-N1-C2-C3 69°; N1-C2-C3-N4 -165°; C2-C3-N4-H16 -167°; C2-C3-C5-O6 146°; C3-C5-N7-C8 -175°; hydrogen bond N7-H···N1 2.01 Å | 9.5

### OCCONc1ccsc1

1: H11-O1-C2-C3 -45°; O1-C2-C3-O4 79°; C2-C3-O4-N5 -63°; C3-O4-N5-C6 -105°; O4-N5-C6-C7 -173° | 0.0
2: H11-O1-C2-C3 55°; O1-C2-C3-O4 -63°; C2-C3-O4-N5 179°; C3-O4-N5-C6 116°; O4-N5-C6-C7 170° | 1.8
3: H11-O1-C2-C3 -46°; O1-C2-C3-O4 59°; C2-C3-O4-N5 75°; C3-O4-N5-C6 112°; O4-N5-C6-C7 169° | 1.8
4: H11-O1-C2-C3 56°; O1-C2-C3-O4 -62°; C2-C3-O4-N5 165°; C3-O4-N5-C6 -121°; O4-N5-C6-C7 53° | 2.3
5: H11-O1-C2-C3 -43°; O1-C2-C3-O4 80°; C2-C3-O4-N5 -59°; C3-O4-N5-C6 -120°; O4-N5-C6-C7 56° | 4.2

### O=C(Nc1cocn1)[C@H]1C[C@H]2NNC[C@H]2CCN1

1: O1-C2-N3-C4 -2°; C2-N3-C4-C5 2°; O1-C2-C9-C10 -152° | 0.0
2: O1-C2-N3-C4 -1°; C2-N3-C4-C5 2°; O1-C2-C9-C10 -137° | 2.3
3: O1-C2-N3-C4 0°; C2-N3-C4-C5 0°; O1-C2-C9-C10 34° | 4.1
4: O1-C2-N3-C4 3°; C2-N3-C4-C5 -1°; O1-C2-C9-C10 -108°; hydrogen bond N12-H···O1 2.26 Å; hydrogen bond N18-H···O1 2.11 Å | 12.8
5: O1-C2-N3-C4 -1°; C2-N3-C4-C5 2°; O1-C2-C9-C10 -135° | 14.2

### O=C(Nc1cocn1)[C@H]1C[C@H]2NNC[C@@H]2CCN1

1: O1-C2-N3-C4 1°; C2-N3-C4-C5 0°; O1-C2-C9-C10 45° | 0.0
2: O1-C2-N3-C4 -1°; C2-N3-C4-C5 1°; O1-C2-C9-C10 83° | 5.4
3: O1-C2-N3-C4 0°; C2-N3-C4-C5 -1°; O1-C2-C9-C10 83° | 6.9
4: O1-C2-N3-C4 0°; C2-N3-C4-C5 -1°; O1-C2-C9-C10 -156°; hydrogen bond N18-H···O1 2.13 Å | 7.8
5: O1-C2-N3-C4 0°; C2-N3-C4-C5 0°; O1-C2-C9-C10 -143° | 13.2